## Bonds broken and formed (computed, isolated molecules, 298.15 K, bond dissociation enthalpies in kJ/mol, from a machine-learned potential, ±2 kJ/mol)

CCC1CCC(=O)C(CC)C1 + hydrogen fluoride, F -> CCC1CC(F)CCC1=O + ethane, CC; broken C-C in CCC1CCC(=O)C(CC)C1 368, F-H in hydrogen fluoride, F 570; formed C-F in CCC1CC(F)CCC1=O 482, C-H in ethane, CC 423; ΔH 938 - 905 = 33 kJ/mol

CCC1CCC(=O)C(CO)C1 + hydrogen chloride, Cl -> chloroethane, CCCl + O=C1CCCCC1CO; broken C-C in CCC1CCC(=O)C(CO)C1 369, Cl-H in hydrogen chloride, Cl 431; formed C-Cl in chloroethane, CCCl 354, C-H in O=C1CCCCC1CO 416; ΔH 800 - 770 = 30 kJ/mol

CCC1CCC(=O)C(OC)C1 + chlorine, ClCl -> hydrogen chloride, Cl + COC1CC(CCCl)CCC1=O; broken H-C in CCC1CCC(=O)C(OC)C1 424, Cl-Cl in chlorine, ClCl 242; formed H-Cl in hydrogen chloride, Cl 431, C-Cl in COC1CC(CCCl)CCC1=O 355; ΔH 666 - 786 = -120 kJ/mol